**Calculated vibrations (gas phase, harmonic)**

**CO[C@H]1CCCC[C@H]([Si](C)(C)C)[C@@H]2CCCC[C@]21[N+](=O)[O-], C16H31NO3Si**

Harmonic vibrations (cm^-1): 47, 62, 67, 82, 108, 122, 129, 142, 146, 162, 170, 177, 188, 200, 211, 219, 227, 237, 237, 258, 262, 274, 279, 286, 328, 340, 344, 356, 408, 418, 447, 472, 486, 491, 501, 556, 590, 613, 672, 682, 686, 696, 699, 742, 766, 778, 779, 802, 840, 849, 855, 864, 868, 874, 883, 892, 923, 930, 952, 971, 981, 1008, 1035, 1065, 1079, 1091, 1100, 1101, 1122, 1128, 1138, 1147, 1181, 1182, 1185, 1200, 1224, 1228, 1238, 1263, 1285, 1286, 1290, 1296, 1298, 1302, 1312, 1329, 1336, 1353, 1372, 1374, 1378, 1386, 1387, 1390, 1394, 1398, 1407, 1412, 1417, 1459, 1461, 1465, 1472, 1473, 1475, 1482, 1483, 1490, 1496, 1496, 1498, 1502, 1505, 1510, 1512, 1529, 1586, 2958, 3013, 3014, 3016, 3018, 3018, 3020, 3026, 3026, 3033, 3041, 3046, 3051, 3054, 3065, 3068, 3069, 3077, 3082, 3092, 3094, 3098, 3101, 3102, 3104, 3106, 3109, 3123, 3129, 3135, 3146
Zero-point energy: 12.502 eV
Entropy at 298.15 K (vibrations below 60 cm^-1 counted as 60): 652.5 J/(mol K)
Rotational constants (GHz): 0.369, 0.266, 0.234

**CO[C@H]1CCCC[C@@H]([Si](C)(C)C)[C@H]2CCCC[C@]12[N+](=O)[O-], C16H31NO3Si**

Harmonic vibrations (cm^-1): 33, 48, 79, 88, 111, 121, 122, 127, 145, 163, 169, 172, 178, 180, 196, 208, 215, 220, 238, 250, 258, 276, 282, 306, 317, 324, 343, 368, 377, 414, 453, 462, 480, 500, 509, 592, 611, 635, 661, 681, 689, 691, 702, 723, 758, 776, 785, 796, 836, 858, 860, 865, 874, 878, 881, 894, 909, 918, 959, 969, 980, 1012, 1032, 1056, 1074, 1089, 1099, 1113, 1131, 1132, 1141, 1164, 1172, 1177, 1187, 1200, 1226, 1232, 1244, 1279, 1283, 1286, 1286, 1293, 1299, 1311, 1322, 1330, 1357, 1368, 1371, 1377, 1382, 1389, 1393, 1394, 1398, 1404, 1407, 1423, 1440, 1455, 1460, 1466, 1470, 1474, 1479, 1483, 1484, 1485, 1494, 1497, 1497, 1500, 1503, 1507, 1511, 1515, 1602, 2948, 2988, 3001, 3014, 3018, 3020, 3022, 3026, 3027, 3028, 3032, 3041, 3048, 3051, 3055, 3064, 3067, 3070, 3078, 3083, 3086, 3094, 3097, 3100, 3107, 3111, 3112, 3127, 3137, 3143, 3146
Zero-point energy: 12.498 eV
Entropy at 298.15 K (vibrations below 60 cm^-1 counted as 60): 655.5 J/(mol K)
Rotational constants (GHz): 0.344, 0.296, 0.246

**CN(C)[C@@H]1CC[C@H](C(N)=O)CC1, C9H18N2O**

Harmonic vibrations (cm^-1): 28, 61, 67, 156, 188, 220, 244, 256, 257, 291, 302, 345, 367, 398, 446, 452, 485, 512, 551, 564, 658, 710, 796, 800, 856, 880, 924, 934, 950, 1006, 1057, 1070, 1082, 1086, 1099, 1114, 1118, 1129, 1182, 1186, 1203, 1220, 1266, 1291, 1302, 1317, 1332, 1337, 1366, 1375, 1387, 1389, 1416, 1425, 1445, 1472, 1481, 1490, 1492, 1498, 1503, 1510, 1514, 1525, 1627, 1760, 2942, 2952, 2996, 3016, 3027, 3030, 3036, 3059, 3066, 3075, 3077, 3083, 3098, 3113, 3115, 3137, 3604, 3742
Zero-point energy: 7.373 eV
Entropy at 298.15 K (vibrations below 60 cm^-1 counted as 60): 461.4 J/(mol K)
Rotational constants (GHz): 1.705, 0.555, 0.545

**C=C/C=C(\N)C(=O)CC=C, C8H11NO**

Harmonic vibrations (cm^-1): 52, 65, 87, 111, 132, 161, 218, 306, 343, 377, 407, 423, 454, 493, 577, 617, 653, 682, 736, 832, 855, 918, 935, 940, 957, 972, 1012, 1016, 1061, 1129, 1155, 1198, 1244, 1280, 1324, 1327, 1346, 1425, 1449, 1471, 1475, 1627, 1641, 1683, 1699, 1726, 3033, 3084, 3143, 3148, 3162, 3182, 3205, 3238, 3246, 3558, 3681
Zero-point energy: 4.728 eV
Entropy at 298.15 K (vibrations below 60 cm^-1 counted as 60): 437.5 J/(mol K)
Rotational constants (GHz): 2.355, 0.662, 0.527

**NCCNC(=O)NC[N+](=O)[O-], C4H10N4O3**

Harmonic vibrations (cm^-1): 50, 62, 80, 102, 134, 160, 222, 309, 339, 340, 362, 466, 487, 494, 559, 588, 642, 712, 766, 790, 869, 890, 897, 900, 937, 1067, 1106, 1116, 1153, 1198, 1241, 1288, 1304, 1345, 1359, 1371, 1410, 1422, 1429, 1463, 1476, 1500, 1506, 1604, 1625, 1670, 1777, 3013, 3054, 3089, 3108, 3124, 3201, 3436, 3497, 3591, 3652
Zero-point energy: 4.671 eV
Entropy at 298.15 K (vibrations below 60 cm^-1 counted as 60): 441.2 J/(mol K)
Rotational constants (GHz): 1.856, 0.736, 0.601

**CCCc1ccccc1F, C9H11F**

Harmonic vibrations (cm^-1): 50, 86, 96, 208, 241, 285, 300, 329, 446, 478, 539, 561, 608, 737, 746, 768, 782, 853, 876, 884, 914, 957, 994, 1049, 1065, 1082, 1124, 1143, 1170, 1212, 1254, 1266, 1303, 1322, 1327, 1349, 1392, 1417, 1487, 1495, 1501, 1508, 1516, 1534, 1634, 1664, 3034, 3035, 3045, 3071, 3094, 3111, 3118, 3176, 3194, 3207, 3217
Zero-point energy: 4.826 eV
Entropy at 298.15 K (vibrations below 60 cm^-1 counted as 60): 400.7 J/(mol K)
Rotational constants (GHz): 2.540, 0.861, 0.685